## Bond dissociation enthalpy by substituent (computed, isolated molecules, 298.15 K, machine-learned potential, ±2 kJ/mol)

substituent,molecule,product,bond dissociation enthalpy (kJ/mol)
cyano,N#CCC(=O)OCS,N#C[CH]C(=O)OCS + [H],381.1
propargyl,C#CCCC(=O)OCS,C#CC[CH]C(=O)OCS + [H],398.4
nitro,O=C(C[N+](=O)[O-])OCS,O=C([CH][N+](=O)[O-])OCS + [H],415.7
H,CC(=O)OCS,[CH2]C(=O)OCS + [H],412.2
peroxycarboxy,O=C(CC(=O)OCS)OO,O=C([CH]C(=O)OCS)OO + [H],405.0

substituent,molecule,product,bond dissociation enthalpy (kJ/mol)
4-methylphenyl,Cc1ccc(CC(CN)CO)cc1,Cc1ccc(C[CH]CN)cc1 + [CH2]O,370.3
H,CC(CN)CO,C[CH]CN + [CH2]O,370.7
propargyl,C#CCCC(CN)CO,C#CCC[CH]CN + [CH2]O,367.0
isopropyl,CC(C)CC(CN)CO,CC(C)C[CH]CN + [CH2]O,366.1
dimethylamino,CN(C)CC(CN)CO,CN(C)C[CH]CN + [CH2]O,373.4

substituent,molecule,product,bond dissociation enthalpy (kJ/mol)
fluoro,O=NOc1cccc(CF)c1,O=NOc1c[c]ccc1 + [CH2]F,432.5
carbamoyl,NC(=O)Cc1cccc(ON=O)c1,[CH2]C(N)=O + O=NOc1c[c]ccc1,418.5
acetoxy,CC(=O)OCc1cccc(ON=O)c1,[CH2]OC(C)=O + O=NOc1c[c]ccc1,426.4
trifluoromethyl,O=NOc1cccc(CC(F)(F)F)c1,O=NOc1c[c]ccc1 + [CH2]C(F)(F)F,441.1
ethyl,CCCc1cccc(ON=O)c1,[CH2]CC + O=NOc1c[c]ccc1,432.0